Electron affinities of radicals, calculated (isolated molecules, 298.15 K, ±0.5 kcal/mol):

radical	anion	electron affinity (kcal/mol)
CC1=NC=C[N]1	Cc1ncc[n-]1	55.7
ClC1=NC(C2CC2)=C[N]1	Clc1nc(C2CC2)c[n-]1	60.8
ClC1=C[N]C(C2CC2)=N1	Clc1c[n-]c(C2CC2)n1	61.1
ClC1=C[N]C(c2ccccc2)=N1	Clc1c[n-]c(-c2ccccc2)n1	66.3
ClC1=C[N]C(Cl)=N1	Clc1c[n-]c(Cl)n1	72.6
ClC1=NC(Br)=C[N]1	Clc1nc(Br)c[n-]1	73.8
ClC1=C[N]C(Br)=N1	Clc1c[n-]c(Br)n1	73.9
FC(F)(F)C1=C[N]C(c2ccccc2)=N1	FC(F)(F)c1c[n-]c(-c2ccccc2)n1	76.2
FC(F)(F)C1=C[N]C(Cc2ccccc2)=N1	FC(F)(F)c1c[n-]c(Cc2ccccc2)n1	78.1
CC1=NC([N+](=O)[O-])=C[N]1	Cc1nc([N+](=O)[O-])c[n-]1	82.6